## Bond strengths (computed, isolated molecules, 298.15 K, machine-learned potential, ±0.5 kcal/mol)

### BrC1C=CC1

| bond | radicals formed | bond dissociation enthalpy (kcal/mol) |
| --- | --- | --- |
| C-Br | [Br] + [CH]1C=CC1 | 62.7 |
| C-H | BrC1[CH]C=C1 + [H] | 91.1 |
| C-H | Br[C]1C=CC1 + [H] | 91.1 |
| C-H | BrC1C=[C]C1 + [H] | 112.2 |
| C-H | BrC1[C]=CC1 + [H] | 113.8 |

### CC(C)(C)C1CCN(C=O)C(=O)C1

| bond | radicals formed | bond dissociation enthalpy (kcal/mol) |
| --- | --- | --- |
| C-C | C[C](C)C + O=CN1CC[CH]CC1=O | 83.2 |
| C-C | [CH3] + C[C](C)C1CCN(C=O)C(=O)C1 | 86.3 |
| C-H | CC(C)(C)C1[CH]C(=O)N(C=O)CC1 + [H] | 91.8 |
| C-H | CC(C)(C)C1C[CH]N(C=O)C(=O)C1 + [H] | 93.6 |
| C-H | CC(C)(C)[C]1CCN(C=O)C(=O)C1 + [H] | 96.0 |
| C-H | CC(C)(C)C1CCN([C]=O)C(=O)C1 + [H] | 97.1 |
| C-H | CC(C)(C)C1[CH]CN(C=O)C(=O)C1 + [H] | 98.6 |
| C-N | CC(C)(C)C1CC[N]C(=O)C1 + [CH]=O | 99.6 |
| C-H | [CH2]C(C)(C)C1CCN(C=O)C(=O)C1 + [H] | 101.8 |

### OCC(Br)CF

| bond | radicals formed | bond dissociation enthalpy (kcal/mol) |
| --- | --- | --- |
| C-Br | OC[CH]CF + [Br] | 72.3 |
| C-C | [CH2]O + FC[CH]Br | 88.2 |
| C-C | OC[CH]Br + [CH2]F | 92.0 |
| C-H | O[CH]C(Br)CF + [H] | 92.9 |
| C-O | [OH] + [CH2]C(Br)CF | 93.4 |
| C-H | OCC(Br)[CH]F + [H] | 97.7 |
| C-H | OC[C](Br)CF + [H] | 100.0 |
| O-H | [O]CC(Br)CF + [H] | 107.1 |
| C-F | [CH2]C(Br)CO + [F] | 109.5 |

### CC1CC(CN)CO1

| bond | radicals formed | bond dissociation enthalpy (kcal/mol) |
| --- | --- | --- |
| C-C | CC1C[CH]CO1 + [CH2]N | 80.7 |
| C-N | [CH2]C1COC(C)C1 + [NH2] | 86.0 |
| C-C | [CH3] + NCC1C[CH]OC1 | 86.5 |
| C-H | CC1CC([CH]N)CO1 + [H] | 91.3 |
| C-H | C[C]1CC(CN)CO1 + [H] | 93.0 |
| C-H | CC1CC(CN)[CH]O1 + [H] | 93.6 |
| C-H | CC1C[C](CN)CO1 + [H] | 97.2 |
| C-H | CC1[CH]C(CN)CO1 + [H] | 98.6 |
| N-H | CC1CC(C[NH])CO1 + [H] | 100.2 |
| C-H | [CH2]C1CC(CN)CO1 + [H] | 103.4 |

### O=P(O)(O)OC=CCCl

| bond | radicals formed | bond dissociation enthalpy (kcal/mol) |
| --- | --- | --- |
| C-Cl | [CH2]C=COP(=O)(O)O + [Cl] | 70.2 |
| C-H | O=P(O)(O)OC=C[CH]Cl + [H] | 85.3 |
| O-P | O=[P](O)O + [O]C=CCCl | 88.2 |
| C-C | [CH]=COP(=O)(O)O + [CH2]Cl | 103.0 |
| C-O | [O]P(=O)(O)O + [CH]=CCCl | 105.7 |
| C-H | O=P(O)(O)O[C]=CCCl + [H] | 112.0 |
| C-H | O=P(O)(O)OC=[C]CCl + [H] | 113.4 |
| O-H | [O]P(=O)(O)OC=CCCl + [H] | 116.3 |
| O-P | O=[P](O)OC=CCCl + [OH] | 124.2 |

### OCCN=CCCc1ccccc1

| bond | radicals formed | bond dissociation enthalpy (kcal/mol) |
| --- | --- | --- |
| C-C | [CH2]C=NCCO + [CH2]c1ccccc1 | 68.0 |
| C-C | [CH2]O + [CH2]N=CCCc1ccccc1 | 78.8 |
| C-N | [CH2]CO + [N]=CCCc1ccccc1 | 78.8 |
| C-H | OCCN=CC[CH]c1ccccc1 + [H] | 88.2 |
| C-H | OC[CH]N=CCCc1ccccc1 + [H] | 88.5 |
| C-H | OCCN=C[CH]Cc1ccccc1 + [H] | 89.4 |
| C-C | [CH]=NCCO + [CH2]Cc1ccccc1 | 92.9 |
| C-H | O[CH]CN=CCCc1ccccc1 + [H] | 96.2 |
| C-H | OCCN=[C]CCc1ccccc1 + [H] | 97.1 |
| C-O | [OH] + [CH2]CN=CCCc1ccccc1 | 97.8 |
| C-C | [CH2]CC=NCCO + [c]1ccccc1 | 104.5 |
| O-H | [O]CCN=CCCc1ccccc1 + [H] | 107.6 |
| C-H | OCCN=CCCc1[c]cccc1 + [H] | 112.5 |
| C-H | OCCN=CCCc1c[c]ccc1 + [H] | 112.6 |
| C-H | OCCN=CCCc1cc[c]cc1 + [H] | 113.0 |

### CC(C)c1ccc(OS(C)(=O)=O)cc1

| bond | radicals formed | bond dissociation enthalpy (kcal/mol) |
| --- | --- | --- |
| O-S | CC(C)c1ccc([O])cc1 + C[S](=O)=O | 57.9 |
| C-C | [CH3] + C[CH]c1ccc(OS(C)(=O)=O)cc1 | 76.6 |
| C-S | CC(C)c1ccc(O[S](=O)=O)cc1 + [CH3] | 78.5 |
| C-H | C[C](C)c1ccc(OS(C)(=O)=O)cc1 + [H] | 86.9 |
| C-O | CC(C)c1cc[c]cc1 + CS([O])(=O)=O | 100.8 |
| C-H | [CH2]C(C)c1ccc(OS(C)(=O)=O)cc1 + [H] | 101.6 |
| C-C | C[CH]C + CS(=O)(=O)Oc1cc[c]cc1 | 101.7 |
| C-H | [CH2]S(=O)(=O)Oc1ccc(C(C)C)cc1 + [H] | 104.7 |
| C-H | CC(C)c1[c]cc(OS(C)(=O)=O)cc1 + [H] | 112.4 |
| C-H | CC(C)c1c[c]c(OS(C)(=O)=O)cc1 + [H] | 114.4 |